# Tautomeric equilibria (calculated, gas phase, 298.15 K, ±1.2 to 3 kJ/mol)

tautomer A                      tautomer B                      ΔH (A to B) (kJ/mol)  ΔG (A to B) (kJ/mol)  B at equilibrium (%)
C=CC([SiH3])N=CCC#N             C=CC([SiH3])NC=CC#N             -11.3                 -9.4                  98
S=C1C=CC=C(C2CC2)C1c1ccccc1     Sc1cccc(C2CC2)c1-c1ccccc1       -105.6                -107.5                >99
S=C1CC=CC(C2CC2)=C1c1ccccc1     Sc1cccc(C2CC2)c1-c1ccccc1       -102.1                -103.2                >99
SC1=C(c2ccccc2)C(=C2CC2)C=CC1   Sc1cccc(C2CC2)c1-c1ccccc1       -136.4                -135.2                >99
S=C1C=CCC(C2CC2)=C1c1ccccc1     Sc1cccc(C2CC2)c1-c1ccccc1       -91.5                 -93.1                 >99
CCCCN=O                         CCCC=NO                         -64.6                 -63.2                 >99
C=C(O)COc1cccc(C)c1             CC(=O)COc1cccc(C)c1             -48.3                 -49.7                 >99
CC(O)=COc1cccc(C)c1             CC(=O)COc1cccc(C)c1             -31.5                 -32.4                 >99
CC(OO)=[N+]([O-])O              CC(OO)[N+](=O)[O-]              -62.8                 -61.2                 >99
NNC(=NO)N1CC(N=C(O)n2cccn2)CN1  NNC(=NO)N1CC(NC(=O)n2cccn2)CN1  -66.2                 -65.0                 >99
NNC(N=O)N1CC(N=C(O)n2cccn2)CN1  NNC(=NO)N1CC(NC(=O)n2cccn2)CN1  -174.4                -171.8                >99
NN=C(NO)N1CC(NC(=O)n2cccn2)CN1  NNC(=NO)N1CC(NC(=O)n2cccn2)CN1  -21.4                 -19.9                 >99
NN=C(NO)N1CC(N=C(O)n2cccn2)CN1  NNC(=NO)N1CC(NC(=O)n2cccn2)CN1  -83.7                 -83.2                 >99